Geometry and vibrations, calculated (isolated molecules, Å, at the energy minimum)

COc1ccn(CCC[C@@H]2CCSC2)c1, C12H19NOS:

34
COc1ccn(CCC[C@@H]2CCSC2)c1
H 0.0484 -1.6591 -3.1237
C -3.1285 -0.8636 -3.2928
S -1.7220 -0.6808 -4.4409
H -1.9691 -1.3165 0.8224
H -0.6748 -0.9085 2.8587
H 4.2453 0.1725 1.2501
H -3.2301 -1.1264 -1.1480
H -3.6359 0.0945 -3.1921
H -2.3063 -2.3744 -1.9942
C 2.1693 3.6353 2.3587
C -1.0548 -0.7248 0.7398
H -3.8276 -1.5886 -3.7021
H 1.3443 3.7354 1.6490
H 2.4344 -1.8595 1.3167
C 3.2004 0.2266 1.4959
C -0.4761 -0.7033 -3.1113
H 0.2457 0.0929 -3.2792
H 0.3197 1.5981 2.4315
H 0.5686 -0.4250 -0.6252
C -2.5303 -1.3045 -1.9651
H 0.1110 -2.1409 1.8783
H -1.3466 0.3256 0.8212
C 1.1730 1.0254 2.1171
N 1.0844 -0.3366 1.9189
O 3.0563 2.6133 1.9582
C -0.3828 -0.9628 -0.6049
C -0.1538 -1.0840 1.9164
C 2.3008 -0.8138 1.5328
H -1.4782 0.5331 -1.6838
H -0.1437 -2.0270 -0.7099
C 2.4808 1.3881 1.8678
C -1.2283 -0.5277 -1.7944
H 2.7428 4.5559 2.3816
H 1.7637 3.4309 3.3525

Harmonic vibrations (cm^-1): 18, 27, 43, 66, 100, 107, 134, 152, 182, 212, 230, 247, 334, 337, 363, 421, 446, 491, 500, 573, 601, 624, 630, 668, 705, 718, 746, 755, 775, 832, 835, 886, 897, 905, 957, 990, 998, 1012, 1022, 1060, 1074, 1080, 1088, 1103, 1116, 1133, 1160, 1186, 1196, 1211, 1233, 1240, 1252, 1262, 1282, 1299, 1310, 1328, 1342, 1366, 1381, 1390, 1394, 1415, 1436, 1459, 1480, 1482, 1486, 1495, 1497, 1499, 1500, 1507, 1517, 1552, 1615, 3005, 3009, 3015, 3031, 3032, 3046, 3053, 3058, 3063, 3070, 3081, 3093, 3100, 3117, 3125, 3154, 3252, 3271, 3274
Zero-point energy: 776 kJ/mol
Entropy at 298.15 K (vibrations below 60 cm^-1 counted as 60): 526.7 J/(mol K)
Rotational constants (GHz): 1.006, 0.204, 0.192

COc1ccnc(B(O)OC(=O)Nc2nnccc2S(C)(=O)=O)c1, C12H13BN4O6S:

37
COc1ccnc(B(O)OC(=O)Nc2nnccc2S(C)(=O)=O)c1
O 1.1906 2.9193 -1.8242
O 4.0185 1.3056 3.6364
H -3.2575 -1.1103 0.9272
B -0.5234 0.8135 -2.6268
C -3.2542 -2.4866 -2.8030
C 0.0658 -0.2692 3.3532
H 5.2680 1.0604 1.0552
O 3.3930 2.9816 1.9072
C -2.8683 -2.0232 -1.5478
C 0.8804 1.2388 1.3100
H -3.9494 -3.3090 -2.8851
H -1.6266 -0.5522 -0.5469
H 2.0271 0.0224 4.2443
H -3.5379 -2.7626 1.5257
H -1.9270 -2.2809 0.9431
H -0.3451 -0.8818 4.1420
N -1.8768 -0.8421 -3.8967
H 1.9395 2.7778 0.4655
H -3.0175 -2.2172 -4.9114
O -3.4030 -2.6423 -0.4750
H 3.7345 0.7814 0.1833
H 4.2781 -0.3784 1.4465
N 1.2578 2.0606 0.2546
C -1.9667 -0.9645 -1.4859
C -2.7305 -1.8684 -3.9275
S 3.4516 1.6215 2.3637
C 4.2588 0.6597 1.1279
C -1.5035 -0.4035 -2.6818
C 0.8268 2.0576 -1.0543
C 1.7940 0.9885 2.3540
C 1.3671 0.2269 3.4137
O -0.2617 1.6007 -3.6717
N -0.7494 -0.0327 2.3327
H 0.3431 2.3142 -3.4204
C -3.0007 -2.1614 0.8002
N -0.3530 0.7369 1.3224
O 0.0574 1.0192 -1.3502

Harmonic vibrations (cm^-1): 16, 20, 40, 51, 66, 78, 80, 92, 109, 120, 150, 166, 185, 211, 217, 228, 260, 270, 278, 280, 295, 316, 341, 383, 413, 420, 441, 462, 477, 511, 549, 551, 564, 574, 590, 668, 685, 691, 706, 738, 765, 767, 772, 791, 809, 818, 857, 864, 877, 911, 915, 972, 978, 980, 991, 998, 1005, 1066, 1076, 1079, 1096, 1101, 1154, 1171, 1172, 1179, 1210, 1214, 1266, 1269, 1285, 1318, 1332, 1356, 1374, 1398, 1403, 1415, 1425, 1458, 1461, 1465, 1490, 1507, 1511, 1524, 1525, 1598, 1615, 1616, 1634, 1772, 3039, 3058, 3115, 3163, 3164, 3172, 3178, 3205, 3209, 3210, 3218, 3541, 3697
Zero-point energy: 705 kJ/mol
Entropy at 298.15 K (vibrations below 60 cm^-1 counted as 60): 652.7 J/(mol K)
Rotational constants (GHz): 0.385, 0.131, 0.104

COc1ccnc(C(F)F)c1, C7H7F2NO:

18
COc1ccnc(C(F)F)c1
F 1.3144 -2.4946 -1.5075
C -1.8094 0.6917 0.3945
H 1.3686 3.6133 -0.0723
C -0.4617 0.9597 0.1383
H -2.4938 1.5077 0.5713
H 0.1799 -3.5115 -0.2122
F 1.7533 -2.6009 0.6219
C 0.7342 -2.5797 -0.2795
H 1.5670 2.1841 -1.1109
C 1.2733 2.5348 -0.1213
H -3.2705 -0.8539 0.6111
C -0.1517 -1.3909 -0.0394
C -2.2327 -0.6213 0.4152
N -1.4252 -1.6725 0.2032
H 1.9099 2.0752 0.6350
H 1.4458 0.0137 -0.2917
O -0.0959 2.2551 0.1306
C 0.3944 -0.1099 -0.0863

Harmonic vibrations (cm^-1): 9, 106, 119, 141, 215, 274, 283, 332, 374, 455, 490, 560, 574, 663, 690, 766, 776, 857, 873, 982, 992, 1008, 1080, 1086, 1092, 1140, 1183, 1208, 1232, 1275, 1305, 1350, 1382, 1413, 1453, 1490, 1509, 1517, 1532, 1628, 1650, 3034, 3108, 3140, 3170, 3187, 3218, 3229
Zero-point energy: 354 kJ/mol
Entropy at 298.15 K (vibrations below 60 cm^-1 counted as 60): 407.6 J/(mol K)
Rotational constants (GHz): 1.663, 0.791, 0.595

COc1ccnc([C@@H](N)C(C)(C)C)c1, C11H18N2O:

32
COc1ccnc([C@@H](N)C(C)(C)C)c1
N -1.7077 -0.0213 1.0365
H 2.9480 2.6360 0.7370
H -0.6006 -4.2076 -3.0853
H -1.4483 2.3248 0.9117
C -0.5202 -3.2413 -2.6002
C 2.0325 2.5526 0.1496
H -1.5933 2.6183 -0.6680
H 1.8519 1.5242 2.6766
H 0.2022 1.3607 -1.2519
H 0.2952 0.7041 2.4946
C -2.3091 -2.2611 0.3991
C -0.8848 0.0293 -0.0113
H 1.4643 3.4747 0.2498
H 1.5152 -0.7946 0.8136
H -2.8861 -3.1545 0.5850
C 1.2090 1.3587 0.6289
C 0.9143 1.5174 2.1190
H 0.5096 -3.0755 -2.2822
C -0.7302 -1.0289 -0.9112
H -0.8189 -2.4563 -3.2961
O -1.3953 -3.2931 -1.4859
H 2.9876 0.1727 0.8995
H -0.0533 -0.9192 -1.7445
C -0.1028 1.3177 -0.2022
H 2.2013 -0.0910 -0.6559
N -0.9107 2.5040 0.0705
C -2.3965 -1.1557 1.2214
H 0.4026 2.4590 2.3153
C 2.0186 0.0825 0.4072
H -3.0575 -1.1735 2.0785
H 2.3153 2.4339 -0.8988
C -1.4524 -2.1969 -0.7002

Harmonic vibrations (cm^-1): 33, 66, 88, 112, 164, 210, 224, 240, 249, 264, 277, 288, 291, 302, 311, 348, 379, 393, 425, 458, 488, 543, 561, 651, 687, 741, 787, 795, 846, 866, 889, 918, 952, 954, 964, 987, 990, 1011, 1041, 1055, 1083, 1109, 1118, 1182, 1183, 1192, 1219, 1239, 1269, 1276, 1292, 1319, 1346, 1352, 1395, 1401, 1406, 1427, 1445, 1482, 1483, 1491, 1498, 1506, 1508, 1514, 1516, 1526, 1528, 1620, 1642, 1670, 3020, 3024, 3028, 3030, 3036, 3090, 3094, 3100, 3106, 3108, 3126, 3132, 3164, 3174, 3214, 3218, 3486, 3567
Zero-point energy: 735 kJ/mol
Entropy at 298.15 K (vibrations below 60 cm^-1 counted as 60): 494.8 J/(mol K)
Rotational constants (GHz): 1.178, 0.435, 0.376